Bond dissociation enthalpies of CCc1cc(C(C)=O)n[nH]1, computed (isolated molecules, 298.15 K, from a machine-learned potential, ±2 kJ/mol)

bond: radicals formed, bond dissociation enthalpy (kJ/mol)
C-C: methyl radical ([CH3]) + [CH2]c1cc(C(C)=O)n[nH]1, 326.0
C-C: CCc1cc([C]=O)n[nH]1 + methyl radical ([CH3]), 365.5
C-H: C[CH]c1cc(C(C)=O)n[nH]1 + hydrogen atom ([H]), 366.3
C-H: [CH2]C(=O)c1cc(CC)[nH]n1 + hydrogen atom ([H]), 401.3
C-H: [CH2]Cc1cc(C(C)=O)n[nH]1 + hydrogen atom ([H]), 424.1
C-C: CCc1c[c]n[nH]1 + acetyl radical (C[C]=O), 436.2
N-H: CCC1=CC(C(C)=O)=N[N]1 + hydrogen atom ([H]), 444.6
C-C: ethyl radical ([CH2]C) + CC(=O)c1c[c][nH]n1, 462.0
C-H: CCc1[c]c(C(C)=O)n[nH]1 + hydrogen atom ([H]), 509.8